## Car cut from gallium nitride, Ga11N11, calculated

Root-mean-square spreads of the atoms along three axes (Å): as cut 3.0 × 2.7 × 1.5, relaxed 3.0 × 1.7 × 1.3

Energy released: 17.1 eV, ±2%

As cut (Å):
Ga (-4.50, -4.54, -0.01); Ga (-4.47, 4.46, 0.02); N (-3.39, -3.37, 1.16); N (-3.35, 1.11, 1.12); N (-3.39, 3.38, -1.16); Ga (-2.27, -2.24, -0.01); Ga (-2.22, 0.02, 2.24); Ga (-2.22, 2.27, -0.00); N (-1.15, -1.09, 1.12); N (-1.07, 1.11, 3.35); Ga (0.03, -0.03, 4.48); N (1.12, -1.14, 3.36); N (1.14, 1.09, 1.13); Ga (2.25, -2.24, 0.01); Ga (2.27, 0.00, 2.27); Ga (2.25, 2.23, -0.02); N (3.39, -3.33, -1.14); N (3.40, -1.10, 1.13); N (3.39, 1.13, -1.14); N (3.39, 3.41, 1.14); Ga (4.49, -4.51, -0.01); Ga (4.50, 4.51, -0.01)

Relaxed (Å):
Ga (-3.46, -2.59, -1.18); Ga (-6.03, -0.22, -0.86); N (-1.69, -2.03, -0.83); N (-1.21, 0.54, 0.33); N (-4.27, -0.88, -0.89); Ga (-0.35, -1.28, 0.52); Ga (-0.61, 1.05, 2.01); Ga (-2.64, -0.21, -0.40); N (0.18, -1.07, 2.30); N (-1.55, 0.74, 3.68); Ga (-0.20, -0.49, 4.10); N (1.62, -0.68, 4.55); N (1.21, 1.64, 2.15); Ga (2.31, -0.39, -0.33); Ga (1.92, -0.22, 2.69); Ga (2.79, 2.05, 1.14); N (1.09, -1.66, -0.72); N (3.18, 0.04, 1.28); N (2.50, 1.47, -0.74); N (3.83, 3.49, 1.64); Ga (-0.15, -2.17, -2.00); Ga (5.16, 3.99, 0.56)


## Chair cut from silicon carbide, C6H18Si6, heated, 1.5 ps at each temperature

temperature (K),bonds left from before heating,pieces,outcome
300,100%,1,bends but holds
700,100%,1,bends but holds
1100,100%,1,bends but holds
1600,100%,1,bends but holds
2200,100%,1,bends but holds


## Cross cut from silicon carbide, C6H16Si4, heated, 1.5 ps at each temperature

temperature (K)  bonds left from before heating  pieces  outcome
300              100%                            1       holds its shape
700              100%                            1       holds its shape
1100             100%                            1       holds its shape
1600             100%                            1       holds its shape
2200             100%                            1       holds its shape

Relaxed (Å):
C -1.05 1.09 -1.08
Si 0.00 -0.01 0.01
Si -0.01 2.19 -2.18
C 1.09 -1.06 -1.10
C 1.09 1.09 -3.23
C 1.09 1.09 1.06
C 1.09 3.24 -1.09
Si 2.19 -0.00 -2.19
Si 2.19 2.19 0.01
C 3.24 1.09 -1.09
H -1.71 0.47 -1.70
H -1.70 1.71 -0.46
H -0.85 -0.87 0.86
H -0.86 3.04 -3.04
H 0.47 -1.70 -1.72
H 1.71 -1.72 -0.48
H 0.47 0.47 -3.89
H 1.71 1.72 -3.89
H 0.47 1.71 1.71
H 1.72 0.47 1.71
H 0.47 3.90 -0.47
H 1.72 3.88 -1.71
H 3.05 -0.85 -3.04
H 3.04 3.05 0.86
H 3.89 0.47 -0.47
H 3.89 1.72 -1.71


## Rocket cut from silicon, H34Si39, heated, 1.5 ps at each temperature

| temperature (K) | bonds left from before heating | pieces | outcome |
| --- | --- | --- | --- |
| 300 | 100% | 1 | holds its shape |
| 700 | 100% | 1 | holds its shape |
| 1100 | 100% | 1 | holds its shape |
| 1600 | 100% | 1 | holds its shape |
| 2200 | 100% | 1 | holds its shape |